Enthalpies of isomers (computed, isolated molecules, 298.15 K, ±0.3 kcal/mol):

C19H27NO2S:

| isomer | ΔH relative to the lowest isomer listed (kcal/mol) |
| --- | --- |
| C[C@@H](CCC(=O)[C@@H]1CCCCS1)c1cccc(C=O)c1N(C)C | 0.0 |
| C[C@@H](CCC(=O)[C@H]1CCCCS1)c1cccc(C=O)c1N(C)C | 0.7 |

C9H16O2:

| isomer | ΔH relative to the lowest isomer listed (kcal/mol) |
| --- | --- |
| C=C(CC)CO/C=C/CCO | 0.0 |
| C=C(CC)CO/C=C\CCO | 0.4 |

C12H23N5OSi:

| isomer | ΔH relative to the lowest isomer listed (kcal/mol) |
| --- | --- |
| CC[C@H]1C[C@](NC(=O)Nc2nc[nH]n2)([Si](C)(C)C)C1 | 0.0 |
| CC[C@H]1C[C@@](NC(=O)Nc2nc[nH]n2)([Si](C)(C)C)C1 | 1.3 |